**Electron affinities of radicals (computed, isolated molecules, 298.15 K, ±0.5 kcal/mol)**

radical,anion,electron affinity (kcal/mol)
N#C[C](CS)c1ccc(N)cc1,N#C[C-](CS)c1ccc(N)cc1,43.7
N#CC(Cc1ccc([NH])cc1)C1CO1,N#CC(Cc1ccc([NH-])cc1)C1CO1,47.9
N#CC(CS)c1ccc([NH])cc1,N#CC(CS)c1ccc([NH-])cc1,50.3
N#CC(C[S])c1ccc(N)cc1,N#CC(C[S-])c1ccc(N)cc1,59.2
N#C[C](Cc1ccc(F)cc1)C(=O)O,N#C[C-](Cc1ccc(F)cc1)C(=O)O,68.6
N#C[C](C[N+](=O)[O-])C(=O)O,N#C[C-](C[N+](=O)[O-])C(=O)O,82.0
N#CC(Cc1ccc(F)cc1)C([O])=O,N#CC(Cc1ccc(F)cc1)C(=O)[O-],99.6
N#CC(C[N+](=O)[O-])C([O])=O,N#CC(C[N+](=O)[O-])C(=O)[O-],109.2